Conformers, computed (isolated molecules, atoms numbered as in the SMILES, hydrogens last, ±0.4 kJ/mol)

CN(CS(C)(=O)=O)C(=O)Cc1ccco1

| conformer | shape | ΔE (kJ/mol) |
| --- | --- | --- |
| 1 | C1-N2-C3-S4 80°; N2-C3-S4-C5 66°; C1-N2-C8-O9 -177°; N2-C8-C10-C11 -63°; C8-C10-C11-C12 140° | 0.0 |
| 2 | C1-N2-C3-S4 -88°; N2-C3-S4-C5 -67°; C1-N2-C8-O9 -178°; N2-C8-C10-C11 -64°; C8-C10-C11-C12 -47° | 1.8 |
| 3 | C1-N2-C3-S4 -86°; N2-C3-S4-C5 -68°; C1-N2-C8-O9 178°; N2-C8-C10-C11 -63°; C8-C10-C11-C12 131° | 3.4 |
| 4 | C1-N2-C3-S4 -84°; N2-C3-S4-C5 -70°; C1-N2-C8-O9 177°; N2-C8-C10-C11 -82°; C8-C10-C11-C12 -85° | 4.1 |

CN(C[S@](C)=O)C(=O)CCC(=O)O

| conformer | shape | ΔE (kJ/mol) |
| --- | --- | --- |
| 1 | C1-N2-C3-S4 -86°; N2-C3-S4-C5 179°; C1-N2-C7-O8 -180°; N2-C7-C9-C10 -168°; C7-C9-C10-C11 67° | 0.0 |
| 2 | C1-N2-C3-S4 -79°; N2-C3-S4-C5 179°; C1-N2-C7-O8 171°; N2-C7-C9-C10 -176°; C7-C9-C10-C11 68° | 1.2 |
| 3 | C1-N2-C3-S4 -79°; N2-C3-S4-C5 -179°; C1-N2-C7-O8 172°; N2-C7-C9-C10 178°; C7-C9-C10-C11 179° | 4.6 |
| 4 | C1-N2-C3-S4 -78°; N2-C3-S4-C5 178°; C1-N2-C7-O8 173°; N2-C7-C9-C10 -174°; C7-C9-C10-C11 -78°; hydrogen bond O13-H···O8 1.77 Å | 5.9 |
| 5 | C1-N2-C3-S4 -79°; N2-C3-S4-C5 -180°; C1-N2-C7-O8 172°; N2-C7-C9-C10 175°; C7-C9-C10-C11 -61° | 7.6 |

CN(C[S@](C)=O)C(=O)CO

| conformer | shape | ΔE (kJ/mol) |
| --- | --- | --- |
| 1 | C1-N2-C3-S4 75°; N2-C3-S4-C5 59°; C1-N2-C7-O8 -177°; N2-C7-C9-O10 -177°; C7-C9-O10-H21 -3°; hydrogen bond O10-H···O8 1.96 Å | 0.0 |
| 2 | C1-N2-C3-S4 -86°; N2-C3-S4-C5 180°; C1-N2-C7-O8 -179°; N2-C7-C9-O10 -177°; C7-C9-O10-H21 -3°; hydrogen bond O10-H···O8 1.96 Å | 4.6 |
| 3 | C1-N2-C3-S4 -78°; N2-C3-S4-C5 -180°; C1-N2-C7-O8 173°; N2-C7-C9-O10 -180°; C7-C9-O10-H21 0°; hydrogen bond O10-H···O8 1.96 Å | 4.9 |
| 4 | C1-N2-C3-S4 -82°; N2-C3-S4-C5 -81°; C1-N2-C7-O8 -177°; N2-C7-C9-O10 -179°; C7-C9-O10-H21 0°; hydrogen bond O10-H···O8 1.95 Å | 8.1 |
| 5 | C1-N2-C3-S4 -80°; N2-C3-S4-C5 -180°; C1-N2-C7-O8 -4°; N2-C7-C9-O10 179°; C7-C9-O10-H21 0°; hydrogen bond O10-H···O8 1.95 Å | 12.2 |

CN(C[S@](C)=O)C(=O)COc1ccccc1

| conformer | shape | ΔE (kJ/mol) |
| --- | --- | --- |
| 1 | C1-N2-C3-S4 76°; N2-C3-S4-C5 175°; C1-N2-C7-O8 3°; N2-C7-C9-O10 -45°; C7-C9-O10-C11 -68° | 0.0 |
| 2 | C1-N2-C3-S4 -86°; N2-C3-S4-C5 180°; C1-N2-C7-O8 173°; N2-C7-C9-O10 -44°; C7-C9-O10-C11 -64° | 0.4 |
| 3 | C1-N2-C3-S4 82°; N2-C3-S4-C5 54°; C1-N2-C7-O8 175°; N2-C7-C9-O10 -63°; C7-C9-O10-C11 177° | 2.0 |
| 4 | C1-N2-C3-S4 -75°; N2-C3-S4-C5 -166°; C1-N2-C7-O8 -6°; N2-C7-C9-O10 -53°; C7-C9-O10-C11 -75° | 4.8 |

CN(C[S@](C)=O)C(=O)C[SiH3]

| conformer | shape | ΔE (kJ/mol) |
| --- | --- | --- |
| 1 | C1-N2-C3-S4 83°; N2-C3-S4-C5 58°; C1-N2-C7-O8 178°; N2-C7-C9-Si10 175° | 0.0 |
| 2 | C1-N2-C3-S4 77°; N2-C3-S4-C5 59°; C1-N2-C7-O8 179°; N2-C7-C9-Si10 -139° | 2.6 |
| 3 | C1-N2-C3-S4 -84°; N2-C3-S4-C5 180°; C1-N2-C7-O8 180°; N2-C7-C9-Si10 92° | 5.2 |
| 4 | C1-N2-C3-S4 -78°; N2-C3-S4-C5 179°; C1-N2-C7-O8 173°; N2-C7-C9-Si10 -88° | 5.3 |
| 5 | C1-N2-C3-S4 -76°; N2-C3-S4-C5 180°; C1-N2-C7-O8 173°; N2-C7-C9-Si10 -179° | 6.3 |

CN(CS)C(=O)CC#N

| conformer | shape | ΔE (kJ/mol) |
| --- | --- | --- |
| 1 | C1-N2-C3-S4 -82°; N2-C3-S4-H15 -73°; C1-N2-C5-O6 164°; N2-C5-C7-C8 -54° | 0.0 |
| 2 | C1-N2-C3-S4 80°; N2-C3-S4-H15 73°; C1-N2-C5-O6 -165°; N2-C5-C7-C8 -71° | 1.3 |
| 3 | C1-N2-C3-S4 81°; N2-C3-S4-H15 -67°; C1-N2-C5-O6 6°; N2-C5-C7-C8 -62° | 5.8 |
| 4 | C1-N2-C3-S4 78°; N2-C3-S4-H15 74°; C1-N2-C5-O6 -162°; N2-C5-C7-C8 175° | 7.1 |
| 5 | C1-N2-C3-S4 -74°; N2-C3-S4-H15 79°; C1-N2-C5-O6 170°; N2-C5-C7-C8 67° | 7.2 |